**Reaction enthalpies from bond strengths (computed, isolated molecules, 298.15 K, bond dissociation enthalpies in kcal/mol, ±0.6 kcal/mol)**

C[Si](C)(C)C=C=CC(N)=O + Cl -> NCl + C[Si](C)(C)C=C=CC=O; broken N-C in C[Si](C)(C)C=C=CC(N)=O 98.5, Cl-H in Cl 103.0; formed N-Cl in NCl 61.3, C-H in C[Si](C)(C)C=C=CC=O 90.2; ΔH 201.5 - 151.5 = 50.0 kcal/mol

O=C(CC(=O)C1CO1)OC(F)(F)F + Cl -> O=C(CCl)OC(F)(F)F + O=CC1CO1; broken C-C in O=C(CC(=O)C1CO1)OC(F)(F)F 79.2, Cl-H in Cl 103.0; formed C-Cl in O=C(CCl)OC(F)(F)F 74.9, C-H in O=CC1CO1 91.2; ΔH 182.2 - 166.1 = 16.1 kcal/mol

CSCNS(=O)(=O)COC(C)=O + Br -> CSCBr + CC(=O)OCS(N)(=O)=O; broken C-N in CSCNS(=O)(=O)COC(C)=O 83.8, Br-H in Br 87.2; formed C-Br in CSCBr 62.6, N-H in CC(=O)OCS(N)(=O)=O 108.3; ΔH 171.0 - 170.9 = 0.1 kcal/mol

COS(=O)(=O)c1cccc(N(C)C)c1 + OO -> COS(=O)(=O)O + CN(C)c1cccc(O)c1; broken S-C in COS(=O)(=O)c1cccc(N(C)C)c1 89.7, O-O in OO 50.1; formed S-O in COS(=O)(=O)O 93.4, C-O in CN(C)c1cccc(O)c1 111.4; ΔH 139.8 - 204.8 = -65.0 kcal/mol